Conformers, calculated (gas phase, atoms numbered as in the SMILES, hydrogens last, machine-learned potential, ±0.004 eV):

**CN(O)/C=C\c1nc(N)c(Cl)n1C(F)F**

conformer,shape,ΔE (eV)
1,C1-N2-O3-H19 -158°; C1-N2-C4-C5 -165°; C4-C5-C6-N7 -9°; N7-C8-N9-H22 156°; C10-N12-C13-F14 121°; hydrogen bond O3-H···N7 1.73 Å,0.000
2,C1-N2-O3-H19 -110°; C1-N2-C4-C5 -157°; C4-C5-C6-N7 136°; N7-C8-N9-H22 -28°; C10-N12-C13-F14 49°,0.195
3,C1-N2-O3-H19 -112°; C1-N2-C4-C5 60°; C4-C5-C6-N7 -134°; N7-C8-N9-H22 -155°; C10-N12-C13-F14 -52°,0.222
4,C1-N2-O3-H19 -79°; C1-N2-C4-C5 151°; C4-C5-C6-N7 -137°; N7-C8-N9-H22 156°; C10-N12-C13-F14 -63°,0.280

**N#CN1C[C@H](C(=O)OC(=O)[C@H]2CCCc3nccnc3C2)C[C@@H]1F**

conformer,shape,ΔE (eV)
1,C4-C5-C6-O7 129°; C5-C6-O8-C9 171°; C6-O8-C9-O10 -41°; O8-C9-C11-C12 -176°,0.000
2,C4-C5-C6-O7 18°; C5-C6-O8-C9 -47°; C6-O8-C9-O10 -6°; O8-C9-C11-C12 -77°,0.112
3,C4-C5-C6-O7 173°; C5-C6-O8-C9 -147°; C6-O8-C9-O10 11°; O8-C9-C11-C12 173°,0.114
4,C4-C5-C6-O7 -140°; C5-C6-O8-C9 156°; C6-O8-C9-O10 -41°; O8-C9-C11-C12 -79°,0.137
5,C4-C5-C6-O7 -67°; C5-C6-O8-C9 -55°; C6-O8-C9-O10 -8°; O8-C9-C11-C12 -77°,0.157

**N#CN1C[C@H](C(=O)OC(=O)[C@@H]2CCCc3nccnc3C2)C[C@H]1F**

conformer,shape,ΔE (eV)
1,C4-C5-C6-O7 -130°; C5-C6-O8-C9 -107°; C6-O8-C9-O10 3°; O8-C9-C11-C12 2°,0.000
2,C4-C5-C6-O7 -7°; C5-C6-O8-C9 149°; C6-O8-C9-O10 -35°; O8-C9-C11-C12 -76°,0.027
3,C4-C5-C6-O7 -9°; C5-C6-O8-C9 170°; C6-O8-C9-O10 -45°; O8-C9-C11-C12 76°,0.074
4,C4-C5-C6-O7 13°; C5-C6-O8-C9 -49°; C6-O8-C9-O10 -8°; O8-C9-C11-C12 76°,0.077

**N#CN1C[C@H](C(=O)OC(=O)[C@@H]2CCCc3nccnc3C2)C[C@@H]1F**

conformer,shape,ΔE (eV)
1,C4-C5-C6-O7 -65°; C5-C6-O8-C9 -55°; C6-O8-C9-O10 -22°; O8-C9-C11-C12 -9°,0.000
2,C4-C5-C6-O7 11°; C5-C6-O8-C9 -163°; C6-O8-C9-O10 -129°; O8-C9-C11-C12 -175°,0.012
3,C4-C5-C6-O7 16°; C5-C6-O8-C9 -36°; C6-O8-C9-O10 -9°; O8-C9-C11-C12 -74°,0.036
4,C4-C5-C6-O7 -166°; C5-C6-O8-C9 171°; C6-O8-C9-O10 -50°; O8-C9-C11-C12 -53°,0.041
5,C4-C5-C6-O7 151°; C5-C6-O8-C9 -132°; C6-O8-C9-O10 17°; O8-C9-C11-C12 -19°,0.072

**O=C(N[C@H]1[C@H]2C[C@H]2S[C@@H]1Cl)[C@@H](Cn1ccnc1)n1cnnc1**

conformer,shape,ΔE (eV)
1,O1-C2-N3-C4 -1°; C2-N3-C4-C5 124°; O1-C2-C11-C12 40°; C2-C11-C12-N13 73°; C11-C12-N13-C14 -67°,0.000
2,O1-C2-N3-C4 11°; C2-N3-C4-C5 161°; O1-C2-C11-C12 -79°; C2-C11-C12-N13 -57°; C11-C12-N13-C14 -70°,0.022
3,O1-C2-N3-C4 1°; C2-N3-C4-C5 -69°; O1-C2-C11-C12 40°; C2-C11-C12-N13 71°; C11-C12-N13-C14 -67°,0.025
4,O1-C2-N3-C4 -3°; C2-N3-C4-C5 -68°; O1-C2-C11-C12 43°; C2-C11-C12-N13 70°; C11-C12-N13-C14 104°,0.029
5,O1-C2-N3-C4 10°; C2-N3-C4-C5 158°; O1-C2-C11-C12 -77°; C2-C11-C12-N13 -55°; C11-C12-N13-C14 93°,0.057

**N#Cc1ccc([C@H]2CNC2=O)cc1**

conformer,shape,ΔE (eV)
1,C5-C6-C7-C8 -139°,0.000
2,C5-C6-C7-C8 -93°,0.012